Conformers, calculated (gas phase, atoms numbered as in the SMILES, hydrogens last, ±0.4 kJ/mol)

COC(=O)c1onnc1Cl:

{"conformer": "1", "shape": "C1-O2-C3-O4 0°; O2-C3-C5-O6 1°", "relative_energy_kj_per_mol": 0.0}
{"conformer": "2", "shape": "C1-O2-C3-O4 0°; O2-C3-C5-O6 -179°", "relative_energy_kj_per_mol": 1.5}

CP(C)CC(O)(O)S:

{"conformer": "1", "shape": "C1-P2-C4-C5 93°; P2-C4-C5-O6 -64°; C4-C5-O6-H17 179°; C4-C5-O7-H18 -46°; C4-C5-S8-H19 66°", "relative_energy_kj_per_mol": 0.0}
{"conformer": "2", "shape": "C1-P2-C4-C5 -165°; P2-C4-C5-O6 58°; C4-C5-O6-H17 -46°; C4-C5-O7-H18 177°; C4-C5-S8-H19 -86°", "relative_energy_kj_per_mol": 2.0}
{"conformer": "3", "shape": "C1-P2-C4-C5 -156°; P2-C4-C5-O6 173°; C4-C5-O6-H17 179°; C4-C5-O7-H18 -48°; C4-C5-S8-H19 -58°", "relative_energy_kj_per_mol": 5.2}
{"conformer": "4", "shape": "C1-P2-C4-C5 -94°; P2-C4-C5-O6 56°; C4-C5-O6-H17 -158°; C4-C5-O7-H18 -178°; C4-C5-S8-H19 63°", "relative_energy_kj_per_mol": 6.9}
{"conformer": "5", "shape": "C1-P2-C4-C5 151°; P2-C4-C5-O6 168°; C4-C5-O6-H17 57°; C4-C5-O7-H18 174°; C4-C5-S8-H19 -65°", "relative_energy_kj_per_mol": 12.2}